**Computed reaction thermochemistry (gas phase, 298.15 K, ±0.7 kcal/mol)**

| reaction | reaction enthalpy (kcal/mol) | ΔG (kcal/mol) |
| --- | --- | --- |
| NNc1scnc1O + nitric acid, O[N+](=O)[O-] ⇌ NNc1sc([N+](=O)[O-])nc1O + water, O | -25.2 | -23.9 |